Calculated deprotonation enthalpies of NC1C2CC12 (isolated molecules, 298.15 K, ±1.7 kJ/mol)

ion formed: atom; deprotonation enthalpy (kJ/mol)
[NH-]C1C2CC12: N; 1625